Vibrations, computed (isolated molecules, harmonic)

**C=CO[C@H](N)/C=C/C(F)(F)F, C6H8F3NO**

Harmonic vibrations (cm^-1): 33, 65, 101, 113, 160, 200, 224, 233, 338, 356, 407, 463, 484, 547, 573, 606, 636, 709, 720, 825, 842, 856, 875, 922, 996, 998, 1004, 1054, 1160, 1174, 1178, 1218, 1232, 1299, 1321, 1346, 1354, 1385, 1442, 1454, 1673, 1677, 1748, 3047, 3176, 3204, 3207, 3223, 3269, 3518, 3609
Zero-point energy: 3.859 eV
Entropy at 298.15 K (vibrations below 60 cm^-1 counted as 60): 438.3 J/(mol K)
Rotational constants (GHz): 2.557, 0.459, 0.429

**C=CO[C@H](N)/C=C\C(F)(F)F, C6H8F3NO**

Harmonic vibrations (cm^-1): 12, 22, 99, 134, 150, 199, 247, 278, 298, 365, 397, 434, 498, 531, 581, 593, 646, 710, 729, 784, 821, 831, 842, 968, 979, 991, 1000, 1006, 1147, 1172, 1199, 1225, 1232, 1280, 1322, 1351, 1379, 1422, 1454, 1467, 1671, 1678, 1739, 3127, 3158, 3185, 3201, 3207, 3278, 3512, 3603
Zero-point energy: 3.853 eV
Entropy at 298.15 K (vibrations below 60 cm^-1 counted as 60): 436.1 J/(mol K)
Rotational constants (GHz): 1.756, 0.710, 0.590

**C=CO[C@H](N)/C=C/[C@@H]1CO1, C7H11NO2**

Harmonic vibrations (cm^-1): 48, 68, 114, 136, 165, 200, 217, 248, 346, 386, 456, 498, 570, 595, 692, 715, 800, 821, 837, 849, 894, 902, 975, 998, 1000, 1005, 1049, 1077, 1104, 1160, 1166, 1177, 1219, 1234, 1275, 1301, 1318, 1352, 1384, 1430, 1441, 1454, 1525, 1670, 1674, 1732, 3042, 3110, 3131, 3175, 3188, 3191, 3200, 3210, 3268, 3516, 3607
Zero-point energy: 4.768 eV
Entropy at 298.15 K (vibrations below 60 cm^-1 counted as 60): 423.3 J/(mol K)
Rotational constants (GHz): 3.662, 0.566, 0.525

**C=CO[C@H](N)/C=C\[C@H]1CO1, C7H11NO2**

Harmonic vibrations (cm^-1): 26, 63, 108, 118, 207, 223, 232, 304, 335, 351, 436, 478, 606, 608, 661, 715, 750, 833, 838, 847, 850, 945, 955, 969, 994, 1001, 1008, 1096, 1124, 1157, 1177, 1193, 1220, 1233, 1262, 1285, 1346, 1359, 1386, 1424, 1454, 1472, 1527, 1665, 1674, 1716, 3042, 3107, 3165, 3175, 3184, 3196, 3203, 3203, 3268, 3516, 3607
Zero-point energy: 4.767 eV
Entropy at 298.15 K (vibrations below 60 cm^-1 counted as 60): 422.2 J/(mol K)
Rotational constants (GHz): 3.595, 0.569, 0.543

**C=CO[C@H](N)/C=C\[C@@H]1CO1, C7H11NO2**

Harmonic vibrations (cm^-1): 23, 42, 103, 151, 168, 216, 250, 296, 357, 375, 415, 440, 572, 627, 707, 728, 761, 810, 836, 843, 865, 869, 950, 988, 990, 1001, 1009, 1095, 1136, 1156, 1165, 1181, 1220, 1251, 1274, 1280, 1351, 1361, 1394, 1435, 1450, 1467, 1526, 1664, 1678, 1719, 3035, 3109, 3155, 3178, 3180, 3199, 3201, 3209, 3274, 3518, 3613
Zero-point energy: 4.765 eV
Entropy at 298.15 K (vibrations below 60 cm^-1 counted as 60): 421.5 J/(mol K)
Rotational constants (GHz): 1.833, 0.967, 0.772

**C=CO[C@H](N)/C=C/CN, C6H12N2O**

Harmonic vibrations (cm^-1): 56, 72, 125, 166, 203, 213, 233, 248, 306, 360, 431, 485, 548, 594, 687, 714, 772, 834, 841, 870, 885, 926, 968, 998, 1000, 1010, 1054, 1151, 1166, 1184, 1220, 1235, 1286, 1321, 1353, 1385, 1390, 1391, 1442, 1454, 1484, 1667, 1669, 1675, 1734, 3034, 3044, 3067, 3174, 3175, 3176, 3200, 3268, 3502, 3514, 3588, 3605
Zero-point energy: 4.969 eV
Entropy at 298.15 K (vibrations below 60 cm^-1 counted as 60): 415.8 J/(mol K)
Rotational constants (GHz): 4.181, 0.703, 0.635